Proton affinities of NC(=O)COCO, calculated (isolated molecules, 298.15 K, ±0.4 kcal/mol):

ion formed: atom, proton affinity (kcal/mol)
NC(=[OH+])COCO: O, 214.5